Reaction thermochemistry (calculated, isolated molecules, 298.15 K, from a machine-learned potential, ±0.8 kcal/mol)

reaction: type; heat of reaction (kcal/mol); Gibbs energy of reaction (kcal/mol)
Clc1ccc(Br)cc1 + chlorine (ClCl) -> Clc1ccc(Br)c(Cl)c1 + hydrogen chloride (Cl): chlorination of the aromatic ring; -26.7; -26.5
Clc1ccc(Br)cc1 + chlorine (ClCl) -> Clc1ccc(Br)cc1Cl + hydrogen chloride (Cl): chlorination of the aromatic ring; -26.7; -26.5
FC(F)(F)Oc1ccc(-c2ccncc2)cc1 + nitric acid (O[N+](=O)[O-]) -> O=[N+]([O-])c1cc(-c2ccncc2)ccc1OC(F)(F)F + water (O): nitration of the aromatic ring with nitric acid; -22.5; -21.1
FC(F)(F)Oc1ccc(-c2ccncc2)cc1 + chlorine (ClCl) -> FC(F)(F)Oc1ccc(-c2ccncc2)cc1Cl + hydrogen chloride (Cl): chlorination of the aromatic ring; -26.9; -26.3
FC(F)(F)c1ccc(Br)cc1 + methane (C) -> Cc1ccc(Br)cc1 + fluoroform (FC(F)F): exchange of groups with methane; 4.7; 2.3
FC(F)(F)c1ccc(Br)cc1 + hydrogen chloride (Cl) -> FC(F)(F)c1ccc(Cl)cc1 + hydrogen bromide (Br): exchange of bromine for chlorine; 1.0; 1.0
FC(F)(F)c1ccc(C(F)(F)F)cc1 + nitric acid (O[N+](=O)[O-]) -> O=[N+]([O-])c1cc(C(F)(F)F)ccc1C(F)(F)F + water (O): nitration of the aromatic ring with nitric acid; -20.0; -18.7
FC(F)(F)c1ccc(C(F)(F)F)cc1 + chlorine (ClCl) -> FC(F)(F)c1ccc(C(F)(F)F)c(Cl)c1 + hydrogen chloride (Cl): chlorination of the aromatic ring; -25.2; -24.8
(4-(trifluoromethyl)phenyl)oxirane (FC(F)(F)c1ccc(C2CO2)cc1) + water (O) -> OCC(O)c1ccc(C(F)(F)F)cc1: opening of the epoxide with water; -21.8; -11.1
(4-(trifluoromethyl)phenyl)oxirane (FC(F)(F)c1ccc(C2CO2)cc1) + chlorine (ClCl) -> FC(F)(F)c1ccc(C2CO2)c(Cl)c1 + hydrogen chloride (Cl): chlorination of the aromatic ring; -28.3; -27.7
FC(F)c1ccc(C2CCC2)cc1 + chlorine (ClCl) -> FC(F)c1ccc(C2CC(Cl)C2)cc1 + hydrogen chloride (Cl): chlorination of a saturated carbon; -32.1; -31.3
FC(F)c1ccc(C2CCC2)cc1 + chlorine (ClCl) -> FC(F)c1ccc(C2CCC2)cc1Cl + hydrogen chloride (Cl): chlorination of the aromatic ring; -28.6; -28.0
FCc1ccc(F)cc1 + methane (C) -> fluoromethane (CF) + Cc1ccc(F)cc1: exchange of groups with methane; 3.6; 2.0
FCc1ccc(F)cc1 + nitric acid (O[N+](=O)[O-]) -> O=[N+]([O-])c1cc(F)ccc1CF + water (O): nitration of the aromatic ring with nitric acid; -28.1; -25.9
2-(4-fluorophenyl)thiophene (Fc1ccc(-c2cccs2)cc1) + nitric acid (O[N+](=O)[O-]) -> O=[N+]([O-])c1cc(-c2cccs2)ccc1F + water (O): nitration of the aromatic ring with nitric acid; -23.1; -21.6
2-(4-fluorophenyl)thiophene (Fc1ccc(-c2cccs2)cc1) + nitric acid (O[N+](=O)[O-]) -> O=[N+]([O-])c1ccc(-c2ccc(F)cc2)s1 + water (O): nitration of the aromatic ring with nitric acid; -26.6; -25.2